Heats of reaction, computed (gas phase, 298.15 K, ±0.6 kcal/mol)

reaction: type | heat of reaction (kcal/mol) | Gibbs energy of reaction (kcal/mol)
CNC(=O)CC(C)C + methane, C -> CCC(C)C + CNC=O: exchange of groups with methane | 9.5 | 7.6
CNC(=O)CC(C)C + chlorine, ClCl -> CNC(=O)C(Cl)C(C)C + hydrogen chloride, Cl: chlorination of a saturated carbon | -30.4 | -29.2
CNC(=O)CC(F)(F)F + methane, C -> CCC(=O)NC + fluoroform, FC(F)F: exchange of groups with methane | 7.2 | 5.2
CNC(=O)CC(F)(F)F + chlorine, ClCl -> CNC(=O)C(Cl)C(F)(F)F + hydrogen chloride, Cl: chlorination of a saturated carbon | -23.0 | -22.3
CNC(=O)CC(F)F + methane, C -> CC(F)F + N-methylacetamide, CNC(C)=O: exchange of groups with methane | 1.1 | -1.5
CNC(=O)CC(F)F + chlorine, ClCl -> CNC(=O)C(Cl)C(F)F + hydrogen chloride, Cl: chlorination of a saturated carbon | -25.8 | -24.7
CNC(=O)CC1CC1 + chlorine, ClCl -> CNC(=O)C(Cl)C1CC1 + hydrogen chloride, Cl: chlorination of a saturated carbon | -29.6 | -28.9
CNC(=O)CC1CC1 + methane, C -> ethylcyclopropane, CCC1CC1 + CNC=O: exchange of groups with methane | 8.9 | 6.8
CNC(=O)CC1CCC1 + water, O -> methylamine, CN + carboxymethylcyclobutane, O=C(O)CC1CCC1: hydrolysis of the C(=O)-N bond | 5.8 | 5.4
CNC(=O)CC1CCC1 + methane, C -> ethylcyclobutane, CCC1CCC1 + CNC=O: exchange of groups with methane | 8.5 | 6.6
CNC(=O)CCCl + chlorine, ClCl -> O=C(CCCl)NCCl + hydrogen chloride, Cl: chlorination of a saturated carbon | -27.7 | -26.5
CNC(=O)CCCl + chlorine, ClCl -> CNC(=O)CC(Cl)Cl + hydrogen chloride, Cl: chlorination of a saturated carbon | -26.8 | -26.2